Tautomeric equilibria (calculated, isolated molecules, 298.15 K, ±1.9 kJ/mol)

{"tautomer_a": "N=C(O)c1ccc(F)cc1", "tautomer_b": "NC(=O)c1ccc(F)cc1", "delta_h_a_to_b_kj_per_mol": -47.8, "delta_g_a_to_b_kj_per_mol": -49.0, "b_at_equilibrium": ">99"}
{"tautomer_a": "N=C(O)C1CC(F)C(=O)O1", "tautomer_b": "NC(=O)C1CC(F)C(=O)O1", "delta_h_a_to_b_kj_per_mol": -53.4, "delta_g_a_to_b_kj_per_mol": -54.7, "b_at_equilibrium": ">99"}
{"tautomer_a": "NC(O)=C1CC(F)=C(O)O1", "tautomer_b": "NC(=O)C1CC(F)C(=O)O1", "delta_h_a_to_b_kj_per_mol": -217.3, "delta_g_a_to_b_kj_per_mol": -215.3, "b_at_equilibrium": ">99"}
{"tautomer_a": "NC(O)=C1CC(F)C(=O)O1", "tautomer_b": "NC(=O)C1CC(F)C(=O)O1", "delta_h_a_to_b_kj_per_mol": -105.5, "delta_g_a_to_b_kj_per_mol": -102.3, "b_at_equilibrium": ">99"}
{"tautomer_a": "NC(=O)C1CC(F)=C(O)O1", "tautomer_b": "NC(=O)C1CC(F)C(=O)O1", "delta_h_a_to_b_kj_per_mol": -111.6, "delta_g_a_to_b_kj_per_mol": -110.7, "b_at_equilibrium": ">99"}
{"tautomer_a": "N=C(O)c1cccc(CCC2CC2)c1", "tautomer_b": "NC(=O)c1cccc(CCC2CC2)c1", "delta_h_a_to_b_kj_per_mol": -47.9, "delta_g_a_to_b_kj_per_mol": -49.1, "b_at_equilibrium": ">99"}